Relaxed molecules, calculated positions (Å). Atoms in the order of the SMILES, hydrogens last

30
C8H17N3OSi
C 1.008 2.929 -3.422
C 0.680 2.600 -1.989
O 0.612 3.455 -1.124
N 0.448 1.282 -1.717
C 0.272 0.794 -0.342
N -0.808 1.437 0.368
C 1.534 1.062 0.398
N 2.548 1.205 0.935
C 0.040 -0.716 -0.396
Si -0.444 -1.590 1.222
C 0.551 -1.004 2.680
C -2.268 -1.356 1.543
C -0.111 -3.402 0.903
H 0.345 3.721 -3.756
H 0.921 2.073 -4.087
H 2.028 3.309 -3.457
H 0.661 0.597 -2.420
H -1.682 1.208 -0.090
H -0.680 2.442 0.318
H -0.770 -0.892 -1.111
H 0.932 -1.196 -0.806
H 0.267 -1.582 3.563
H 1.622 -1.128 2.524
H 0.363 0.048 2.889
H -2.587 -1.993 2.370
H -2.490 -0.324 1.808
H -2.868 -1.627 0.672
H -0.410 -4.004 1.763
H -0.666 -3.767 0.037
H 0.949 -3.583 0.723

Bonds of each atom but hydrogen, with their lengths:
C1: C2 1.506, H14 1.086, H15 1.087, H16 1.089
C2: C1 1.506, O3 1.218, N4 1.366
O3: C2 1.218
N4: C2 1.366, C5 1.470, H17 1.004
C5: N4 1.470, N6 1.444, C7 1.487, C9 1.529
N6: C5 1.444, H18 1.013, H19 1.014
C7: C5 1.487, N8 1.156
N8: C7 1.156
C9: C5 1.529, Si10 1.902, H20 1.095, H21 1.093
Si10: C9 1.902, C11 1.860, C12 1.867, C13 1.870
C11: Si10 1.860, H22 1.093, H23 1.089, H24 1.089
C12: Si10 1.867, H25 1.092, H26 1.088, H27 1.092
C13: Si10 1.870, H28 1.092, H29 1.091, H30 1.090

Double bond: C2=O3
Triple bond: C7#N8

SMILES: CC(=O)N[C@](N)(C#N)C[Si](C)(C)C

20
C6H11FO2
C -0.122 -0.399 -3.073
C 0.336 -0.567 -1.655
O 0.274 -1.592 -1.022
O 0.826 0.589 -1.175
C 1.319 0.584 0.180
C 0.306 1.201 1.121
C -0.976 0.394 1.299
C -0.766 -0.921 2.011
F -0.227 -0.681 3.276
H -0.464 -1.353 -3.457
H -0.929 0.329 -3.108
H 0.694 -0.016 -3.681
H 2.223 1.186 0.150
H 1.574 -0.435 0.457
H 0.788 1.325 2.093
H 0.061 2.198 0.756
H -1.436 0.182 0.331
H -1.694 0.986 1.868
H -0.077 -1.570 1.476
H -1.710 -1.444 2.157

Bonds of each atom but hydrogen, with their lengths:
C1: C2 1.500, H10 1.084, H11 1.087, H12 1.087
C2: C1 1.500, O3 1.206, O4 1.344
O3: C2 1.206
O4: C2 1.344, C5 1.442
C5: O4 1.442, C6 1.514, H13 1.087, H14 1.086
C6: C5 1.514, C7 1.525, H15 1.092, H16 1.090
C7: C6 1.525, C8 1.510, H17 1.093, H18 1.091
C8: C7 1.510, F9 1.396, H19 1.087, H20 1.089
F9: C8 1.396

Double bond: C2=O3

SMILES: CC(=O)OCCCCF

27
C9H16OSi
C 0.199 -2.314 -1.230
C 0.498 -1.677 -0.099
C -0.005 -0.311 0.250
O 1.044 0.509 0.776
C 1.933 1.039 -0.092
C 2.000 0.894 -1.424
Si 3.310 1.766 -2.379
C -1.055 -0.370 1.333
C -1.798 0.932 1.699
C -3.091 0.098 1.836
C -2.419 -1.003 0.984
H -0.394 -1.837 -2.001
H 0.535 -3.323 -1.416
H 1.098 -2.160 0.664
H -0.428 0.175 -0.636
H 2.642 1.653 0.450
H 1.292 0.250 -1.927
H 4.155 0.816 -3.132
H 4.159 2.518 -1.431
H 2.734 2.710 -3.359
H -0.628 -0.834 2.224
H -1.448 1.489 2.564
H -1.844 1.602 0.839
H -3.242 -0.234 2.862
H -4.017 0.530 1.464
H -2.643 -0.876 -0.077
H -2.582 -2.043 1.257

Bonds of each atom but hydrogen, with their lengths:
C1: C2 1.332, H12 1.083, H13 1.080
C2: C1 1.332, C3 1.497, H14 1.084
C3: C2 1.497, O4 1.432, C8 1.510, H15 1.096
O4: C3 1.432, C5 1.351
C5: O4 1.351, C6 1.342, H16 1.083
C6: C5 1.342, Si7 1.841, H17 1.081
Si7: C6 1.841, H18 1.478, H19 1.478, H20 1.478
C8: C3 1.510, C9 1.543, C11 1.544, H21 1.092
C9: C8 1.543, C10 1.545, H22 1.087, H23 1.091
C10: C9 1.545, C11 1.546, H24 1.089, H25 1.087
C11: C8 1.544, C10 1.546, H26 1.092, H27 1.088

Double bonds: C1=C2, C5=C6

SMILES: C=C[C@H](O/C=C/[SiH3])C1CCC1